**Vibrations, computed (gas phase, harmonic)**

O=C(O)[C@@H](Cc1cccnn1)[C@H]1CCCNCC1, C13H19N3O2

Vibrational wavenumbers, cm⁻¹: 24, 40, 47, 61, 64, 92, 140, 143, 184, 191, 232, 266, 295, 307, 361, 370, 376, 385, 445, 466, 522, 546, 558, 605, 633, 640, 670, 718, 753, 768, 778, 802, 834, 847, 862, 873, 912, 929, 957, 961, 992, 1011, 1019, 1037, 1044, 1054, 1070, 1096, 1111, 1115, 1125, 1150, 1160, 1179, 1189, 1204, 1220, 1236, 1243, 1266, 1280, 1288, 1305, 1311, 1322, 1346, 1359, 1371, 1380, 1391, 1403, 1416, 1419, 1423, 1434, 1470, 1475, 1481, 1487, 1491, 1504, 1508, 1522, 1602, 1628, 1799, 2956, 2970, 3019, 3022, 3034, 3036, 3054, 3056, 3073, 3076, 3082, 3084, 3089, 3135, 3190, 3204, 3218, 3560, 3770
Zero-point energy: 833 kJ/mol
Entropy at 298.15 K (vibrations below 60 cm^-1 counted as 60): 548.6 J/(mol K)
Rotational constants (GHz): 0.806, 0.221, 0.199

CC(C)c1ccc(C(N)=O)o1, C8H11NO2

Vibrational wavenumbers, cm⁻¹: 39, 64, 100, 116, 119, 187, 222, 223, 262, 324, 398, 400, 473, 504, 551, 624, 654, 682, 711, 766, 820, 888, 894, 935, 964, 975, 977, 1026, 1079, 1091, 1139, 1168, 1194, 1232, 1272, 1340, 1342, 1388, 1402, 1404, 1425, 1495, 1498, 1509, 1516, 1592, 1620, 1656, 1757, 3039, 3041, 3055, 3116, 3121, 3124, 3126, 3259, 3279, 3616, 3759
Zero-point energy: 476 kJ/mol
Entropy at 298.15 K (vibrations below 60 cm^-1 counted as 60): 443.3 J/(mol K)
Rotational constants (GHz): 2.216, 0.671, 0.579

CCO/C=C/C#N, C5H7NO

Vibrational wavenumbers, cm⁻¹: 76, 128, 158, 236, 236, 313, 355, 507, 514, 648, 788, 842, 877, 980, 1046, 1065, 1145, 1190, 1263, 1307, 1313, 1363, 1406, 1438, 1495, 1510, 1528, 1679, 2277, 3028, 3057, 3074, 3139, 3146, 3210, 3233
Zero-point energy: 297 kJ/mol
Entropy at 298.15 K (vibrations below 60 cm^-1 counted as 60): 357.8 J/(mol K)
Rotational constants (GHz): 15.203, 1.018, 0.965

CCO/C=C\C#N, C5H7NO

Vibrational wavenumbers, cm⁻¹: 82, 116, 138, 216, 252, 350, 372, 483, 578, 743, 800, 836, 864, 929, 977, 1044, 1149, 1171, 1183, 1318, 1349, 1409, 1440, 1446, 1495, 1508, 1524, 1676, 2269, 3055, 3056, 3107, 3139, 3145, 3199, 3217
Zero-point energy: 297 kJ/mol
Entropy at 298.15 K (vibrations below 60 cm^-1 counted as 60): 359.2 J/(mol K)
Rotational constants (GHz): 4.370, 1.836, 1.314